## Reaction energies, computed (gas phase, 298.15 K, from a machine-learned potential, ±0.7 kcal/mol)

reaction: type, ΔH (kcal/mol)
- C#CCS(=O)(=O)NCCN + ClCl -> C#CCS(=O)(=O)NC(Cl)CN + Cl: chlorination of a saturated carbon, -28.9
- C#CCS(=O)(=O)NCCN + C -> C#CC + CS(=O)(=O)NCCN: exchange of groups with methane, -0.3